Proton affinities, calculated (gas phase, 298.15 K, from a machine-learned potential, ±0.6 kcal/mol):

CC(CCl)OC(=O)CN:

| ion formed | atom | proton affinity (kcal/mol) |
| --- | --- | --- |
| CC(CCl)OC(=O)C[NH3+] | N | 218.1 |
| CC(CCl)OC(=[OH+])CN | O | 211.1 |

CC(CCl)OC(=O)COc1ccccc1:

| ion formed | atom | proton affinity (kcal/mol) |
| --- | --- | --- |
| CC(CCl)OC(=[OH+])COc1ccccc1 | O | 204.8 |
| CC(CCl)OC(=O)C[OH+]c1ccccc1 | O | 199.0 |
| CC(CCl)[OH+]C(=O)COc1ccccc1 | O | 188.1 |

CC(CN(C)C)OC(=O)CB(O)O:

| ion formed | atom | proton affinity (kcal/mol) |
| --- | --- | --- |
| CC(C[NH+](C)C)OC(=O)CB(O)O | N | 237.3 |
| CC(CN(C)C)OC(=[OH+])CB(O)O | O | 208.0 |
| CC(CN(C)C)[OH+]C(=O)CB(O)O | O | 199.1 |

CC(CN(C)C)OC(=O)CCF:

| ion formed | atom | proton affinity (kcal/mol) |
| --- | --- | --- |
| CC(C[NH+](C)C)OC(=O)CCF | N | 237.9 |